Computed reaction enthalpies from bond strengths (gas phase, 298.15 K, bond dissociation enthalpies in kcal/mol, from a machine-learned potential, ±0.6 kcal/mol)

CN(Cc1cccs1)C(=O)CC1CC1 + ClCl (chlorine) -> CN(Cc1cccs1)C(=O)C(Cl)C1CC1 + Cl (hydrogen chloride)
Broken: C-H in CN(Cc1cccs1)C(=O)CC1CC1 91.3, Cl-Cl in ClCl (chlorine) 57.8
Formed: C-Cl in CN(Cc1cccs1)C(=O)C(Cl)C1CC1 74.3, H-Cl in Cl (hydrogen chloride) 103.0
ΔH = 149.1 - 177.3 = -28.2 kcal/mol

CN(Cc1cccs1)C(=O)CC1CO1 + Cl (hydrogen chloride) -> O=C(Cl)CC1CO1 + CNCc1cccs1
Broken: C-N in CN(Cc1cccs1)C(=O)CC1CO1 92.8, Cl-H in Cl (hydrogen chloride) 103.0
Formed: C-Cl in O=C(Cl)CC1CO1 84.3, N-H in CNCc1cccs1 95.3
ΔH = 195.8 - 179.6 = 16.2 kcal/mol